Deprotonation enthalpies of C#CCC(O)CC#N, calculated (isolated molecules, 298.15 K, from a machine-learned potential, ±1.9 kJ/mol):

| ion formed | atom | deprotonation enthalpy (kJ/mol) |
| --- | --- | --- |
| C#CCC([O-])CC#N | O | 1493 |
| C#CCC(O)[CH-]C#N | C | 1514 |
| [C-]#CCC(O)CC#N | C | 1518 |